One bond to hydrogen stretched or pressed: computed positions (Å) and forces (kcal/mol/Å, ±0.2); atoms in the order of the SMILES, hydrogens last

molecule	bond	relaxed length (Å)	length (Å)	force on H, away from its neighbour (kcal/mol/Å)	energy above the relaxed shape (kcal/mol)
C[C@H](O)/C=C/C(=O)O	O3–H13	0.959	1.247	-132.7	26.5

**C[C@H](O)/C=C/C(=O)O**

16
positions, forces
C -0.013 -1.736 -1.596 2.4 0.8 -3.1
C -0.624 -0.392 -1.242 -6.3 7.0 3.3
O 0.021 0.575 -2.051 -51.8 113.3 14.6
C -0.483 -0.116 0.222 -0.6 -1.0 1.1
C 0.303 0.823 0.748 0.2 0.1 -0.4
C 0.374 0.988 2.213 -0.6 -0.5 0.1
O -0.248 0.358 3.031 0.3 0.2 0.0
O 1.247 1.960 2.556 0.1 0.3 -0.2
H -0.166 -1.944 -2.653 0.0 -0.1 0.5
H -0.466 -2.532 -1.008 -0.4 0.6 0.4
H 1.055 -1.713 -1.392 0.5 -0.4 0.1
H -1.695 -0.420 -1.477 0.3 -0.9 0.6
H -0.526 1.679 -1.857 55.9 -119.2 -17.1
H -1.057 -0.744 0.897 0.3 0.1 0.0
H 0.917 1.468 0.136 -0.2 -0.2 -0.1
H 1.235 2.001 3.520 0.0 -0.1 0.2